Tautomeric equilibria (calculated, isolated molecules, 298.15 K, ±0.8 kcal/mol)

| tautomer A | tautomer B | ΔH (A to B) (kcal/mol) | ΔG (A to B) (kcal/mol) | B at equilibrium (%) |
| --- | --- | --- | --- | --- |
| N=C(O)c1nc(Oc2cc([N+](=O)[O-])nnn2)ns1 | NC(=O)c1nc(Oc2cc([N+](=O)[O-])nnn2)ns1 | -13.2 | -13.5 | >99 |